Calculated bonds broken and formed (isolated molecules, 298.15 K, bond dissociation enthalpies in kJ/mol, machine-learned potential, ±2 kJ/mol):

C#Cc1ncccc1C + hydrogen chloride (Cl) → chloroacetylene (C#CCl) + 3-methylpyridine (Cc1cccnc1)
Broken: C-C in C#Cc1ncccc1C 558, Cl-H in hydrogen chloride (Cl) 431
Formed: C-Cl in chloroacetylene (C#CCl) 459, C-H in 3-methylpyridine (Cc1cccnc1) 446
ΔH = 989 - 905 = 84 kJ/mol